Relaxed molecules, computed positions (Å). Atoms in the order of the SMILES, hydrogens last

27
C11H15N
C 3.70 1.66 1.47
C 3.14 0.26 1.24
C 3.53 -0.68 2.38
C 1.65 0.31 1.10
C 0.97 -0.07 0.00
C -0.47 0.00 -0.10
C -1.16 -0.38 -1.20
C -2.61 -0.31 -1.29
C -3.29 -0.69 -2.38
C -4.79 -0.64 -2.51
C -5.47 -0.13 -1.32
N -5.98 0.28 -0.37
H 4.79 1.62 1.57
H 3.30 2.08 2.40
H 3.45 2.33 0.66
H 3.55 -0.14 0.31
H 3.16 -1.69 2.21
H 3.12 -0.32 3.32
H 4.62 -0.72 2.49
H 1.10 0.68 1.96
H 1.51 -0.44 -0.86
H -1.02 0.37 0.76
H -0.62 -0.75 -2.06
H -3.14 0.06 -0.42
H -2.77 -1.06 -3.25
H -5.18 -1.63 -2.73
H -5.08 -0.01 -3.36

SMILES: CC(C)/C=C/C=C/C=C/CC#N

---

32
C15H15NO
C -3.09 -2.06 -0.39
C -2.62 -1.68 0.86
C -1.89 -0.50 1.03
C -1.63 0.30 -0.08
O -0.91 1.46 -0.04
C -0.08 1.66 1.09
C 0.86 2.85 0.91
C 2.01 1.98 1.46
C 1.15 0.71 1.27
C 1.46 -0.14 0.07
C 1.91 0.39 -1.13
C 2.12 -0.46 -2.21
N 1.92 -1.78 -2.18
C 1.50 -2.28 -1.02
C 1.26 -1.52 0.12
C -2.10 -0.07 -1.34
C -2.82 -1.24 -1.49
H -3.65 -2.97 -0.50
H -2.82 -2.30 1.73
H -1.52 -0.23 2.01
H -0.67 1.72 2.00
H 0.61 3.76 1.44
H 0.98 3.07 -0.15
H 2.22 2.17 2.51
H 2.95 2.00 0.91
H 1.08 0.06 2.15
H 2.09 1.45 -1.25
H 2.46 -0.05 -3.16
H 1.34 -3.35 -0.99
H 0.91 -1.99 1.02
H -1.87 0.56 -2.18
H -3.17 -1.53 -2.47

SMILES: c1ccc(O[C@@H]2CC[C@@H]2c2ccncc2)cc1